Calculated dissociation curves of C#CS(C)(=O)=O and CSC, S···S (gas phase, molecules kept rigid in the shapes that they have in contact, zero with the same shapes far apart, from a machine-learned potential, ±0.4 kJ/mol)

distance (Å): interaction energy (kJ/mol)
3.75: -14
3.95: -23
4.15: -25
4.35: -23
4.55: -21
4.85: -16
5.15: -13
5.65: -8
6.15: -5
7.15: -2
8.15: -1
10.15: -1